Calculated effects of one substituent (gas phase, 298.15 K, ±0.5 kcal/mol)

Bond dissociation enthalpy

| substituent | molecule | product | bond dissociation enthalpy (kcal/mol) |
| --- | --- | --- | --- |
| acetamido | C=CC(Br)CNC(C)=O | C=C[CH]Br + [CH2]NC(C)=O | 70.9 |
| vinyl | C=CCC(Br)C=C | [CH2]C=C + C=C[CH]Br | 61.2 |
| cyano | C=CC(Br)CC#N | C=C[CH]Br + [CH2]C#N | 67.5 |
| benzyl | C=CC(Br)CCc1ccccc1 | C=C[CH]Br + [CH2]Cc1ccccc1 | 77.7 |
| carboxymethyl | C=CC(Br)CCC(=O)O | C=C[CH]Br + [CH2]CC(=O)O | 76.8 |
| H | C=CC(C)Br | C=C[CH]Br + [CH3] | 76.3 |
| methyl | C=CC(Br)CC | C=C[CH]Br + [CH2]C | 75.6 |

| substituent | molecule | product | bond dissociation enthalpy (kcal/mol) |
| --- | --- | --- | --- |
| acetyl | CSCNc1cccc(C(C)=O)c1 | CSCNc1cc[c]c(C(C)=O)c1 + [H] | 112.9 |
| ethyl | CCc1cccc(NCSC)c1 | CCc1[c]ccc(NCSC)c1 + [H] | 113.6 |
| carbamoyl | CSCNc1cccc(C(N)=O)c1 | CSCNc1cc[c]c(C(N)=O)c1 + [H] | 111.9 |
| amino | CSCNc1cccc(N)c1 | CSCNc1cc[c]c(N)c1 + [H] | 114.2 |
| dimethylamino | CSCNc1cccc(N(C)C)c1 | CSCNc1cc[c]c(N(C)C)c1 + [H] | 112.2 |
| hydroxy | CSCNc1cccc(O)c1 | CSCNc1cc[c]c(O)c1 + [H] | 114.3 |
| trifluoromethyl | CSCNc1cccc(C(F)(F)F)c1 | CSCNc1cc[c]c(C(F)(F)F)c1 + [H] | 115.2 |
| mercapto | CSCNc1cccc(S)c1 | CSCNc1cc[c]c(S)c1 + [H] | 114.0 |
| H | CSCNc1ccccc1 | CSCNc1cc[c]cc1 + [H] | 113.6 |
| methylsulfonyl | CSCNc1cccc(S(C)(=O)=O)c1 | CSCNc1cc[c]c(S(C)(=O)=O)c1 + [H] | 115.6 |
| acetoxy | CSCNc1cccc(OC(C)=O)c1 | CSCNc1cc[c]c(OC(C)=O)c1 + [H] | 115.7 |
| methylthio | CSCNc1cccc(SC)c1 | CSCNc1cc[c]c(SC)c1 + [H] | 113.4 |
| fluoro | CSCNc1cccc(F)c1 | CSCNc1cc[c]c(F)c1 + [H] | 116.1 |
| cyano | CSCNc1cccc(C#N)c1 | CSCNc1cc[c]c(C#N)c1 + [H] | 115.5 |
| nitro | CSCNc1cccc([N+](=O)[O-])c1 | CSCNc1cc[c]c([N+](=O)[O-])c1 + [H] | 116.5 |
| hydroxymethyl | CSCNc1cccc(CO)c1 | CSCNc1cc[c]c(CO)c1 + [H] | 113.7 |
| formyl | CSCNc1cccc(C=O)c1 | CSCNc1cc[c]c(C=O)c1 + [H] | 114.4 |
| benzyl | CSCNc1cccc(Cc2ccccc2)c1 | CSCNc1cc[c]c(Cc2ccccc2)c1 + [H] | 113.7 |
| vinyl | C=Cc1cccc(NCSC)c1 | C=Cc1[c]ccc(NCSC)c1 + [H] | 113.1 |
| chloro | CSCNc1cccc(Cl)c1 | CSCNc1cc[c]c(Cl)c1 + [H] | 115.5 |

Proton affinity

| substituent | molecule | product | proton affinity (kcal/mol) |
| --- | --- | --- | --- |
| formyl | NC(O)(S)CC=O | [NH3+]C(O)(S)CC=O | 214.8 |
| acetamido | CC(=O)NCC(N)(O)S | CC(=O)NCC([NH3+])(O)S | 223.9 |
| acetoxy | CC(=O)OCC(N)(O)S | CC(=O)OCC([NH3+])(O)S | 218.4 |
| tert-butyl | CC(C)(C)CC(N)(O)S | CC(C)(C)CC([NH3+])(O)S | 215.5 |
| H | CC(N)(O)S | CC([NH3+])(O)S | 212.7 |
| fluoro | NC(O)(S)CF | [NH3+]C(O)(S)CF | 207.7 |
| trifluoromethyl | NC(O)(S)CC(F)(F)F | [NH3+]C(O)(S)CC(F)(F)F | 207.9 |
| methoxycarbonyl | COC(=O)CC(N)(O)S | COC(=O)CC([NH3+])(O)S | 218.3 |